## Enthalpies of homolysis (calculated, isolated molecules, 298.15 K, some bonds left out, machine-learned potential, ±0.5 kcal/mol)

### COC(C)(OC)S(C)(=O)=O

bond: radicals formed, enthalpy of homolysis (kcal/mol)
- C-O: C[O] (methoxy radical) + CO[C](C)S(C)(=O)=O, 85.0
- C-C: CO[C](OC)S(C)(=O)=O + [CH3] (methyl radical), 86.4
- C-S: CO[C](C)OC + C[S](=O)=O, 63.7
- C-S: COC(C)(OC)[S](=O)=O + [CH3] (methyl radical), 64.5
- C-H: [CH2]OC(C)(OC)S(C)(=O)=O + [H] (hydrogen atom), 97.5
- C-H: [CH2]C(OC)(OC)S(C)(=O)=O + [H] (hydrogen atom), 102.8
- C-H: [CH2]S(=O)(=O)C(C)(OC)OC + [H] (hydrogen atom), 104.0

### COC(C)(OC)S(C)=O

- C-O: C[O] (methoxy radical) + CO[C](C)S(C)=O, 87.3
- C-C: CO[C](OC)S(C)=O + [CH3] (methyl radical), 87.1
- C-S: CO[C](C)OC + C[S]=O, 48.7
- C-S: COC(C)(OC)[S]=O + [CH3] (methyl radical), 54.0
- C-H: [CH2]OC(C)(OC)S(C)=O + [H] (hydrogen atom), 97.1
- C-H: [CH2]C(OC)(OC)S(C)=O + [H] (hydrogen atom), 101.7
- C-H: [CH2]S(=O)C(C)(OC)OC + [H] (hydrogen atom), 99.8

### COC(C)(OC)SC

- C-O: C[O] (methoxy radical) + CO[C](C)SC, 85.2
- C-C: CO[C](OC)SC + [CH3] (methyl radical), 85.5
- C-S: CO[C](C)OC + C[S], 69.5
- C-S: COC(C)([S])OC + [CH3] (methyl radical), 75.9
- C-H: [CH2]OC(C)(OC)SC + [H] (hydrogen atom), 96.8
- C-H: [CH2]C(OC)(OC)SC + [H] (hydrogen atom), 103.4
- C-H: [CH2]SC(C)(OC)OC + [H] (hydrogen atom), 93.5

### COC(C)(OC)[N+](=O)[O-]

- C-O: C[O] (methoxy radical) + CO[C](C)[N+](=O)[O-], 84.0
- C-C: CO[C](OC)[N+](=O)[O-] + [CH3] (methyl radical), 88.4
- C-H: [CH2]OC(C)(OC)[N+](=O)[O-] + [H] (hydrogen atom), 98.7
- C-H: [CH2]C(OC)(OC)[N+](=O)[O-] + [H] (hydrogen atom), 104.5
- C-N: CO[C](C)OC + O=[N+][O-], 58.6